# Vibrations, computed (gas phase, harmonic)

## CC(=O)N[C@]1(CO)CCN[C@H]1/C=C\c1cc[nH]c1, C13H19N3O2

Vibrational wavenumbers, cm⁻¹: 16, 31, 43, 80, 103, 112, 115, 139, 144, 187, 224, 240, 253, 282, 284, 343, 390, 394, 413, 484, 489, 497, 542, 576, 585, 598, 639, 640, 654, 673, 692, 714, 730, 762, 803, 823, 839, 876, 886, 902, 916, 961, 977, 984, 997, 999, 1026, 1046, 1061, 1068, 1087, 1090, 1109, 1116, 1144, 1158, 1164, 1180, 1222, 1247, 1269, 1272, 1276, 1303, 1324, 1335, 1346, 1352, 1374, 1377, 1404, 1428, 1437, 1456, 1472, 1480, 1480, 1485, 1491, 1506, 1509, 1535, 1550, 1584, 1697, 1725, 3014, 3035, 3055, 3073, 3095, 3112, 3124, 3134, 3135, 3139, 3142, 3148, 3259, 3261, 3277, 3471, 3611, 3692, 3749
Zero-point energy: 8.601 eV
Entropy at 298.15 K (vibrations below 60 cm^-1 counted as 60): 554.3 J/(mol K)
Rotational constants (GHz): 0.598, 0.331, 0.286

## CC(=O)N[C@]1(CO)CCN[C@@H]1/C=C/c1cc[nH]c1, C13H19N3O2

Vibrational wavenumbers, cm⁻¹: 32, 39, 44, 83, 90, 106, 113, 133, 149, 192, 200, 240, 262, 286, 306, 342, 361, 370, 429, 462, 494, 515, 565, 595, 606, 620, 639, 640, 658, 691, 710, 750, 776, 789, 808, 849, 858, 874, 904, 908, 920, 959, 978, 990, 1008, 1016, 1019, 1051, 1062, 1080, 1086, 1090, 1116, 1128, 1140, 1159, 1160, 1172, 1217, 1241, 1261, 1280, 1304, 1308, 1322, 1327, 1339, 1342, 1374, 1391, 1396, 1408, 1420, 1434, 1475, 1477, 1491, 1497, 1499, 1504, 1523, 1526, 1557, 1600, 1704, 1726, 2955, 2967, 3004, 3047, 3065, 3079, 3100, 3115, 3127, 3156, 3157, 3176, 3245, 3258, 3274, 3532, 3602, 3614, 3694
Zero-point energy: 8.600 eV
Entropy at 298.15 K (vibrations below 60 cm^-1 counted as 60): 555.2 J/(mol K)
Rotational constants (GHz): 0.713, 0.281, 0.246

## CC(=O)N[C@]1(CO)CCN[C@@H]1/C=C\c1cc[nH]c1, C13H19N3O2

Vibrational wavenumbers, cm⁻¹: 41, 56, 67, 74, 94, 105, 115, 129, 164, 182, 221, 248, 253, 291, 319, 337, 352, 390, 424, 513, 520, 539, 574, 583, 597, 632, 640, 654, 700, 718, 724, 735, 754, 772, 796, 809, 839, 860, 881, 901, 904, 937, 960, 973, 990, 1001, 1003, 1041, 1060, 1075, 1088, 1100, 1108, 1125, 1139, 1148, 1175, 1182, 1223, 1243, 1250, 1259, 1284, 1286, 1328, 1329, 1344, 1349, 1385, 1398, 1406, 1410, 1442, 1470, 1471, 1476, 1482, 1494, 1496, 1498, 1528, 1528, 1572, 1599, 1685, 1718, 3032, 3046, 3049, 3058, 3089, 3089, 3109, 3111, 3124, 3140, 3160, 3163, 3244, 3269, 3276, 3557, 3593, 3603, 3685
Zero-point energy: 8.615 eV
Entropy at 298.15 K (vibrations below 60 cm^-1 counted as 60): 551.2 J/(mol K)
Rotational constants (GHz): 0.665, 0.357, 0.300

## COC/C=C(\B(O)O)C1CC1, C7H13BO3

Vibrational wavenumbers, cm⁻¹: 58, 61, 108, 113, 159, 188, 214, 231, 255, 304, 335, 404, 409, 446, 550, 605, 620, 652, 718, 793, 837, 848, 882, 898, 921, 937, 960, 1039, 1044, 1054, 1085, 1101, 1129, 1138, 1156, 1187, 1206, 1208, 1232, 1253, 1316, 1327, 1393, 1397, 1428, 1442, 1469, 1477, 1499, 1509, 1511, 1520, 1651, 3014, 3034, 3081, 3107, 3126, 3142, 3148, 3150, 3159, 3240, 3262, 3588, 3843
Zero-point energy: 5.528 eV
Entropy at 298.15 K (vibrations below 60 cm^-1 counted as 60): 446.9 J/(mol K)
Rotational constants (GHz): 1.764, 0.706, 0.584

## CS[C@H]1CCN(O)C1, C5H11NOS

Vibrational wavenumbers, cm⁻¹: 44, 93, 150, 178, 211, 271, 287, 360, 435, 464, 623, 660, 744, 780, 821, 861, 942, 946, 953, 973, 977, 1014, 1050, 1075, 1134, 1202, 1241, 1260, 1271, 1313, 1326, 1341, 1346, 1359, 1379, 1476, 1477, 1483, 1491, 1498, 3042, 3053, 3065, 3070, 3082, 3123, 3127, 3145, 3146, 3154, 3846
Zero-point energy: 4.424 eV
Entropy at 298.15 K (vibrations below 60 cm^-1 counted as 60): 389.7 J/(mol K)
Rotational constants (GHz): 3.992, 0.990, 0.934